**Bond strengths (calculated, isolated molecules, 298.15 K, ±2 kJ/mol)**

CCc1ccnnc1C=NO

bond	radicals formed	bond dissociation enthalpy (kJ/mol)
N-O	CCc1ccnnc1C=[N] + [OH]	257.9
C-C	[CH3] + [CH2]c1ccnnc1C=NO	327.3
O-H	CCc1ccnnc1C=N[O] + [H]	352.3
C-H	C[CH]c1ccnnc1C=NO + [H]	366.3
C-C	[CH2]C + ON=Cc1[c]ccnn1	426.0
C-H	[CH2]Cc1ccnnc1C=NO + [H]	427.0
C-H	CCc1ccnnc1[C]=NO + [H]	438.3
C-C	CCc1[c]nncc1 + [CH]=NO	448.5
C-H	CCc1c[c]nnc1C=NO + [H]	457.9
C-H	CCc1[c]cnnc1C=NO + [H]	466.5

CCc1ccoc1CN

bond	radicals formed	bond dissociation enthalpy (kJ/mol)
C-N	[CH2]c1occc1CC + [NH2]	290.9
C-C	[CH3] + [CH2]c1ccoc1CN	325.9
C-H	CCc1ccoc1[CH]N + [H]	330.6
C-H	C[CH]c1ccoc1CN + [H]	374.9
N-H	CCc1ccoc1C[NH] + [H]	422.2
C-H	[CH2]Cc1ccoc1CN + [H]	425.1
C-C	CCc1[c]occ1 + [CH2]N	438.0
C-C	[CH2]C + NCc1[c]cco1	456.1
C-H	CCc1c[c]oc1CN + [H]	498.9
C-H	CCc1[c]coc1CN + [H]	499.3

CCc1cnc(B(O)O)c(C#Cc2oc3c(c2C)NCC3)n1

bond	radicals formed	bond dissociation enthalpy (kJ/mol)
C-H	CCc1cnc(B(O)O)c(C#Cc2oc3c(c2C)NC[CH]3)n1 + [H]	318.9
C-C	[CH3] + [CH2]c1cnc(B(O)O)c(C#Cc2oc3c(c2C)NCC3)n1	329.6
N-H	CCc1cnc(B(O)O)c(C#Cc2oc3c(c2C)[N]CC3)n1 + [H]	336.0
C-H	C[CH]c1cnc(B(O)O)c(C#Cc2oc3c(c2C)NCC3)n1 + [H]	362.1
C-H	[CH2]c1c(C#Cc2nc(CC)cnc2B(O)O)oc2c1NCC2 + [H]	367.7
C-H	CCc1cnc(B(O)O)c(C#Cc2oc3c(c2C)N[CH]C3)n1 + [H]	382.4
C-C	[CH2]C + Cc1c(C#Cc2n[c]cnc2B(O)O)oc2c1NCC2	416.7
C-H	[CH2]Cc1cnc(B(O)O)c(C#Cc2oc3c(c2C)NCC3)n1 + [H]	427.8
C-H	CCc1[c]nc(B(O)O)c(C#Cc2oc3c(c2C)NCC3)n1 + [H]	449.5
C-C	CCc1cnc(B(O)O)c(C#Cc2[c]c3c(o2)CCN3)n1 + [CH3]	471.2
O-H	CCc1cnc(B([O])O)c(C#Cc2oc3c(c2C)NCC3)n1 + [H]	482.2
C-B	CCc1cn[c]c(C#Cc2oc3c(c2C)NCC3)n1 + O[B]O	482.3
C-C	CCc1cnc(B(O)O)[c]n1 + [C]#Cc1oc2c(c1C)NCC2	499.3
C-C	[C]#Cc1nc(CC)cnc1B(O)O + Cc1[c]oc2c1NCC2	623.8
B-O	CCc1cnc([B]O)c(C#Cc2oc3c(c2C)NCC3)n1 + [OH]	632.7

CCc1cnc(C)nn1

bond	radicals formed	bond dissociation enthalpy (kJ/mol)
C-C	[CH3] + [CH2]c1cnc(C)nn1	333.0
C-H	C[CH]c1cnc(C)nn1 + [H]	367.6
C-H	[CH2]c1ncc(CC)nn1 + [H]	387.7
C-C	[CH2]C + Cc1nc[c]nn1	423.7
C-H	[CH2]Cc1cnc(C)nn1 + [H]	426.5
C-H	CCc1[c]nc(C)nn1 + [H]	434.0
C-C	CCc1cn[c]nn1 + [CH3]	437.5

CCc1cnc(CC23CCC2SC(C)N3)nn1

bond	radicals formed	bond dissociation enthalpy (kJ/mol)
C-C	[CH3] + [CH2]c1cnc(CC23CCC2SC(C)N3)nn1	333.6
C-C	CCc1cnc(CC23CCC2S[CH]N3)nn1 + [CH3]	348.8
C-C	[CH2]c1ncc(CC)nn1 + CC1N[C]2CCC2S1	349.7
C-H	C[CH]c1cnc(CC23CCC2SC(C)N3)nn1 + [H]	372.9
C-H	CCc1cnc(CC23CCC2S[C](C)N3)nn1 + [H]	379.5
C-H	CCc1cnc([CH]C23CCC2SC(C)N3)nn1 + [H]	383.9
N-H	CCc1cnc(CC23CCC2SC(C)[N]3)nn1 + [H]	405.4
C-H	CCc1cnc(CC23CC[C]2SC(C)N3)nn1 + [H]	408.6
C-H	CCc1cnc(CC23C[CH]C2SC(C)N3)nn1 + [H]	412.4
C-H	CCc1cnc(CC23[CH]CC2SC(C)N3)nn1 + [H]	419.0
C-H	[CH2]Cc1cnc(CC23CCC2SC(C)N3)nn1 + [H]	426.3
C-C	[CH2]C + CC1NC2(Cc3nc[c]nn3)CCC2S1	426.4
C-H	[CH2]C1NC2(Cc3ncc(CC)nn3)CCC2S1 + [H]	426.5
C-H	CCc1[c]nc(CC23CCC2SC(C)N3)nn1 + [H]	436.6
C-C	CCc1cn[c]nn1 + [CH2]C12CCC1SC(C)N2	442.9

CCc1cnn(CO)c1

bond	radicals formed	bond dissociation enthalpy (kJ/mol)
C-C	[CH3] + [CH2]c1cnn(CO)c1	330.0
C-H	C[CH]c1cnn(CO)c1 + [H]	370.6
C-O	[CH2]n1cc(CC)cn1 + [OH]	381.2
C-H	CCc1cnn([CH]O)c1 + [H]	383.6
C-N	CCC1=C[N]N=C1 + [CH2]O	390.9
C-H	[CH2]Cc1cnn(CO)c1 + [H]	424.9
O-H	CCc1cnn(C[O])c1 + [H]	448.2
C-C	[CH2]C + OCn1c[c]cn1	456.6
C-H	CCc1[c]nn(CO)c1 + [H]	489.0
C-H	CCc1[c]n(CO)nc1 + [H]	500.5